## Computed bonds broken and formed (gas phase, 298.15 K, bond dissociation enthalpies in kJ/mol, from a machine-learned potential, ±2 kJ/mol)

C=CCC1=CC1C=O + chloromethane, CCl -> methane, C + C=CC(Cl)C1=CC1C=O
Broken: H-C in C=CCC1=CC1C=O 315.3, C-Cl in chloromethane, CCl 349.7
Formed: H-C in methane, C 438.0, C-Cl in C=CC(Cl)C1=CC1C=O 239.8
ΔH = 665.0 - 677.8 = -12.8 kJ/mol